# Geometry, computed (isolated molecules, Å, at the energy minimum)

## OB(O)[C@@]1(/N=N\c2ncon2)CCCCNCC1, C9H16BN5O3

Rotational constants (GHz): 0.606, 0.353, 0.303

34
OB(O)[C@@]1(/N=N\c2ncon2)CCCCNCC1
O 1.048 -2.210 -2.545
B 1.138 -1.038 -1.867
O 2.095 -0.176 -2.298
C 0.074 -0.627 -0.728
N -0.437 -1.895 -0.135
N 0.126 -2.519 0.779
C 1.389 -2.134 1.291
N 1.603 -1.969 2.637
C 2.884 -1.809 2.661
O 3.482 -1.878 1.472
N 2.456 -2.104 0.542
C 0.633 0.385 0.303
C 0.434 1.884 0.024
C -0.983 2.477 0.004
C -1.992 1.852 0.955
N -2.169 0.427 0.711
C -2.428 0.039 -0.667
C -1.151 -0.104 -1.512
H 0.365 -2.790 -2.204
H 2.151 0.623 -1.775
H 3.515 -1.638 3.516
H 0.201 0.159 1.277
H 1.712 0.245 0.399
H 0.922 2.160 -0.917
H 1.001 2.395 0.805
H -0.908 3.537 0.254
H -1.398 2.449 -1.002
H -1.657 1.973 1.988
H -2.932 2.412 0.850
H -2.898 0.067 1.308
H -2.906 -0.938 -0.628
H -3.120 0.721 -1.182
H -1.373 -0.808 -2.317
H -0.877 0.830 -2.000

## OB(O)C1(NOC(F)(F)F)CC1, C4H7BF3NO3

Rotational constants (GHz): 1.614, 0.586, 0.497

19
OB(O)C1(NOC(F)(F)F)CC1
O 1.355 1.330 1.364
B 0.048 0.971 1.328
O -0.756 1.237 2.396
C -0.608 0.280 0.090
N 0.289 -0.039 -0.997
O 0.884 -1.335 -0.682
C 2.160 -1.341 -1.122
F 2.666 -2.525 -0.831
F 2.918 -0.407 -0.539
F 2.249 -1.148 -2.436
C -1.971 0.773 -0.359
C -1.846 -0.574 0.265
H 1.825 1.092 0.562
H -0.277 1.677 3.101
H -0.256 -0.250 -1.828
H -2.409 1.573 0.217
H -2.142 0.828 -1.425
H -2.207 -0.704 1.273
H -1.922 -1.438 -0.378

## OB(O)[C@@]1(Nc2ccncc2)OC[C@@]2(Sc3cc[nH]c3)CCC[C@H]21, C16H20BN3O3S

Rotational constants (GHz): 0.313, 0.241, 0.171

44
OB(O)[C@@]1(Nc2ccncc2)OC[C@@]2(Sc3cc[nH]c3)CCC[C@H]21
O 1.657 2.941 -0.564
B 2.194 1.946 0.186
O 3.436 2.076 0.715
C 1.361 0.599 0.414
N 1.251 -0.178 -0.827
C 0.494 0.072 -1.935
C 0.595 -0.791 -3.039
C -0.241 -0.613 -4.123
N -1.173 0.347 -4.215
C -1.215 1.201 -3.187
C -0.418 1.131 -2.054
O 2.156 -0.211 1.284
C 1.286 -1.211 1.830
C -0.003 -0.465 2.140
S -1.486 -1.532 2.076
C -1.621 -1.949 0.386
C -1.046 -3.069 -0.287
C -1.440 -2.998 -1.599
N -2.241 -1.896 -1.742
C -2.354 -1.248 -0.551
C -0.025 0.190 3.531
C -0.753 1.511 3.307
C -0.135 1.996 1.998
C 0.005 0.727 1.139
H 2.261 3.681 -0.667
H 3.653 1.294 1.233
H 1.989 -0.854 -0.933
H 1.299 -1.613 -3.025
H -0.174 -1.291 -4.965
H -1.937 2.005 -3.271
H -0.501 1.893 -1.296
H 1.769 -1.622 2.714
H 1.117 -2.002 1.098
H -0.438 -3.838 0.158
H -1.222 -3.637 -2.436
H -2.571 -1.536 -2.620
H -2.940 -0.353 -0.446
H -0.487 -0.452 4.282
H 1.005 0.387 3.840
H -1.820 1.327 3.179
H -0.622 2.216 4.126
H 0.855 2.409 2.216
H -0.707 2.775 1.499
H -0.813 0.633 0.430

## OB(O)[C@@]1(O)C[C@@H]2CC[C@@H]3SCS[C@@]23[C@H](O)C1, C10H17BO4S2

Rotational constants (GHz): 0.779, 0.276, 0.250

34
OB(O)[C@@]1(O)C[C@@H]2CC[C@@H]3SCS[C@@]23[C@H](O)C1
O -4.127 0.451 -1.558
B -2.819 0.366 -1.901
O -2.427 0.498 -3.198
C -1.720 0.123 -0.776
O -2.474 -0.076 0.442
C -0.865 -1.103 -1.118
C 0.373 -1.302 -0.247
C 0.106 -1.899 1.165
C 1.190 -1.332 2.121
C 2.080 -0.535 1.172
S 3.082 0.854 1.726
C 3.436 1.393 0.006
S 2.371 0.519 -1.209
C 1.177 -0.026 0.047
C 0.292 1.199 0.370
O -0.326 1.127 1.657
C -0.818 1.354 -0.659
H -4.187 0.330 -0.602
H -3.173 0.653 -3.782
H -1.951 0.265 1.177
H -0.548 -0.992 -2.159
H -1.490 -1.997 -1.069
H 1.049 -1.981 -0.773
H 0.143 -2.986 1.116
H -0.887 -1.627 1.510
H 0.741 -0.718 2.896
H 1.764 -2.116 2.611
H 2.762 -1.244 0.701
H 4.467 1.167 -0.249
H 3.277 2.467 -0.047
H 0.919 2.091 0.344
H 0.359 1.300 2.309
H -1.412 2.229 -0.389
H -0.362 1.546 -1.632